Bond strengths, computed (gas phase, 298.15 K, some bonds left out, from a machine-learned potential, ±2 kJ/mol)

CC(=O)Nc1cccc2cc(O)[nH]c12

bond	radicals formed	bond dissociation enthalpy (kJ/mol)
O-H	CC(=O)Nc1cccc2cc([O])[nH]c12 + hydrogen atom ([H])	299.2
C-N	acetyl radical (C[C]=O) + [NH]c1cccc2cc(O)[nH]c12	337.4
N-H	CC(=O)Nc1cccc2c1[N]C(O)=C2 + hydrogen atom ([H])	345.2
C-C	methyl radical ([CH3]) + O=[C]Nc1cccc2cc(O)[nH]c12	374.6
N-H	CC(=O)[N]c1cccc2cc(O)[nH]c12 + hydrogen atom ([H])	386.8
C-H	[CH2]C(=O)Nc1cccc2cc(O)[nH]c12 + hydrogen atom ([H])	409.7
C-H	CC(=O)Nc1c[c]cc2cc(O)[nH]c12 + hydrogen atom ([H])	473.6
C-N	CC([NH])=O + Oc1cc2ccc[c]c2[nH]1	473.7
C-H	CC(=O)Nc1[c]ccc2cc(O)[nH]c12 + hydrogen atom ([H])	475.1
C-H	CC(=O)Nc1cc[c]c2cc(O)[nH]c12 + hydrogen atom ([H])	475.8
C-O	CC(=O)Nc1cccc2c[c][nH]c12 + hydroxyl radical ([OH])	488.9
C-H	CC(=O)Nc1cccc2[c]c(O)[nH]c12 + hydrogen atom ([H])	504.9

CS(=O)(=O)c1ccc2ccc(C#N)nc2c1

bond	radicals formed	bond dissociation enthalpy (kJ/mol)
C-S	methyl radical ([CH3]) + N#Cc1ccc2ccc([S](=O)=O)cc2n1	302.1
C-S	C[S](=O)=O + N#Cc1ccc2cc[c]cc2n1	340.6
C-H	[CH2]S(=O)(=O)c1ccc2ccc(C#N)nc2c1 + hydrogen atom ([H])	436.4
C-H	CS(=O)(=O)c1ccc2[c]cc(C#N)nc2c1 + hydrogen atom ([H])	474.9
C-H	CS(=O)(=O)c1c[c]c2ccc(C#N)nc2c1 + hydrogen atom ([H])	475.3
C-H	CS(=O)(=O)c1[c]cc2ccc(C#N)nc2c1 + hydrogen atom ([H])	480.8
C-H	CS(=O)(=O)c1ccc2c[c]c(C#N)nc2c1 + hydrogen atom ([H])	481.0
C-H	CS(=O)(=O)c1[c]c2nc(C#N)ccc2cc1 + hydrogen atom ([H])	489.0
C-C	CS(=O)(=O)c1ccc2cc[c]nc2c1 + [C]#N	519.3

CC(CC(C)(C)C)OC(=O)Cc1ccccc1

bond	radicals formed	bond dissociation enthalpy (kJ/mol)
C-C	CC(CC(C)(C)C)O[C]=O + benzyl radical ([CH2]c1ccccc1)	336.3
C-H	CC(CC(C)(C)C)OC(=O)[CH]c1ccccc1 + hydrogen atom ([H])	354.7
C-C	C[C](C)CC(C)OC(=O)Cc1ccccc1 + methyl radical ([CH3])	361.6
C-C	[CH2]C(C)OC(=O)Cc1ccccc1 + tert-butyl radical (C[C](C)C)	362.8
C-C	methyl radical ([CH3]) + CC(C)(C)C[CH]OC(=O)Cc1ccccc1	366.7
C-C	C[CH]OC(=O)Cc1ccccc1 + [CH2]C(C)(C)C	371.1
C-O	C[CH]CC(C)(C)C + [O]C(=O)Cc1ccccc1	377.4
C-H	C[C](CC(C)(C)C)OC(=O)Cc1ccccc1 + hydrogen atom ([H])	409.4
C-H	CC([CH]C(C)(C)C)OC(=O)Cc1ccccc1 + hydrogen atom ([H])	411.2
C-C	[CH2]C(=O)OC(C)CC(C)(C)C + phenyl radical ([c]1ccccc1)	413.2
C-O	CC([O])CC(C)(C)C + O=[C]Cc1ccccc1	422.1
C-H	[CH2]C(C)(C)CC(C)OC(=O)Cc1ccccc1 + hydrogen atom ([H])	426.7
C-H	[CH2]C(CC(C)(C)C)OC(=O)Cc1ccccc1 + hydrogen atom ([H])	431.8
C-H	CC(CC(C)(C)C)OC(=O)Cc1c[c]ccc1 + hydrogen atom ([H])	467.1
C-H	CC(CC(C)(C)C)OC(=O)Cc1cc[c]cc1 + hydrogen atom ([H])	468.6
C-H	CC(CC(C)(C)C)OC(=O)Cc1[c]cccc1 + hydrogen atom ([H])	472.7

NC(=O)c1cc(CO)no1

bond	radicals formed	bond dissociation enthalpy (kJ/mol)
C-H	NC(=O)c1cc([CH]O)no1 + hydrogen atom ([H])	347.1
C-O	[CH2]c1cc(C(N)=O)on1 + hydroxyl radical ([OH])	350.9
C-N	amino radical ([NH2]) + O=[C]c1cc(CO)no1	430.9
C-C	NC(=O)c1c[c]no1 + [CH2]O	439.8
O-H	NC(=O)c1cc(C[O])no1 + hydrogen atom ([H])	444.8
C-C	N[C]=O + OCc1c[c]on1	447.3
N-H	[NH]C(=O)c1cc(CO)no1 + hydrogen atom ([H])	481.8
C-H	NC(=O)c1[c]c(CO)no1 + hydrogen atom ([H])	514.8

COC(CC(=O)O)=NCC(F)(F)F

bond	radicals formed	bond dissociation enthalpy (kJ/mol)
C-O	methyl radical ([CH3]) + [O]C(CC(=O)O)=NCC(F)(F)F	306.5
C-N	COC(=[N])CC(=O)O + [CH2]C(F)(F)F	347.9
C-C	[CH2]C(=NCC(F)(F)F)OC + O=[C]O	353.9
C-C	CO[C]=NCC(F)(F)F + [CH2]C(=O)O	374.6
C-C	[CH2]N=C(CC(=O)O)OC + F[C](F)F	375.1
C-H	COC(CC(=O)O)=N[CH]C(F)(F)F + hydrogen atom ([H])	380.2
C-H	COC([CH]C(=O)O)=NCC(F)(F)F + hydrogen atom ([H])	380.7
C-O	methoxy radical (C[O]) + O=C(O)C[C]=NCC(F)(F)F	413.1
C-H	[CH2]OC(CC(=O)O)=NCC(F)(F)F + hydrogen atom ([H])	417.4
C-O	COC(C[C]=O)=NCC(F)(F)F + hydroxyl radical ([OH])	458.2
O-H	COC(CC([O])=O)=NCC(F)(F)F + hydrogen atom ([H])	462.5
C-F	COC(CC(=O)O)=NC[C](F)F + fluorine atom ([F])	535.0

FCCOC=CC(F)F

bond	radicals formed	bond dissociation enthalpy (kJ/mol)
C-O	[CH2]CF + [O]C=CC(F)F	279.0
C-C	[CH2]F + [CH2]OC=CC(F)F	373.4
C-H	FCCOC=C[C](F)F + hydrogen atom ([H])	388.8
C-H	FC[CH]OC=CC(F)F + hydrogen atom ([H])	402.7
C-H	F[CH]COC=CC(F)F + hydrogen atom ([H])	416.6
C-O	[O]CCF + [CH]=CC(F)F	425.3
C-F	F[CH]C=COCCF + fluorine atom ([F])	444.8
C-C	[CH]=COCCF + F[CH]F	445.5
C-H	FCCO[C]=CC(F)F + hydrogen atom ([H])	457.9
C-H	FCCOC=[C]C(F)F + hydrogen atom ([H])	472.4